Calculated positions (Å), a relaxed molecule. Atoms in the order of the SMILES, hydrogens last

atom x y z
C1 0.234 -3.600 -1.763
C2 0.561 -2.130 -1.728
O3 1.611 -1.693 -2.140
C4 -0.514 -1.224 -1.151
C5 -0.053 0.178 -0.934
C6 -0.166 0.829 0.230
C7 0.290 2.198 0.403
C8 0.259 2.923 1.531
C9 -0.235 2.459 2.855
F10 -1.194 3.350 3.332
H11 0.228 -3.988 -0.743
H12 0.978 -4.132 -2.347
H13 -0.761 -3.763 -2.175
H14 -1.346 -1.251 -1.864
H15 -0.895 -1.664 -0.227
H16 0.413 0.671 -1.779
H17 -0.614 0.317 1.074
H18 0.702 2.663 -0.486
H19 0.634 3.939 1.511
H20 -0.698 1.476 2.811
H21 0.569 2.441 3.591

SMILES: CC(=O)C/C=C/C=C\CF